Calculated acidities of C=CC1CNC1=O (isolated molecules, 298.15 K, machine-learned potential, ±0.019 eV):

| ion formed | atom | deprotonation enthalpy (eV) |
| --- | --- | --- |
| C=CC1C[N-]C1=O | N | 15.438 |
| C=C[C-]1CNC1=O | C | 15.556 |